Computed bond dissociation enthalpies of COCPC(F)F (isolated molecules, 298.15 K, ±0.4 kcal/mol)

bond: radicals formed, bond dissociation enthalpy (kcal/mol)
C-O: [CH3] (methyl radical) + [O]CPC(F)F, 78.3
C-O: C[O] (methoxy radical) + [CH2]PC(F)F, 80.2
C-P: [CH2]OC + FC(F)[PH], 68.9
C-P: COC[PH] + F[CH]F, 71.6
C-F: COCP[CH]F + [F] (fluorine atom), 115.0
C-H: [CH2]OCPC(F)F + [H] (hydrogen atom), 97.1
C-H: CO[CH]PC(F)F + [H] (hydrogen atom), 91.1
P-H: COC[P]C(F)F + [H] (hydrogen atom), 83.2
C-H: COCP[C](F)F + [H] (hydrogen atom), 97.8